Geometry, calculated (isolated molecules, Å, at the energy minimum):

19
C4H8O6S
H 1.2085 -0.9851 -0.2441
O -0.4281 -2.6027 -1.9910
H 0.2743 1.6068 -2.9682
C 0.6732 1.0967 3.0596
C 0.7155 0.5696 1.6626
C -0.4636 1.0837 -2.3728
O -2.3550 -1.0399 -2.0552
H -0.3314 0.9742 3.4590
H -1.4532 1.1790 -2.8078
O 0.4205 -0.7625 1.6459
S -1.0110 -1.3389 -1.7440
O -0.0516 -0.3042 -2.4111
H 1.3509 0.5230 3.6876
O -0.8614 -0.9983 -0.2102
O 0.9687 1.1931 0.6693
H -0.4429 1.4390 -1.3469
H 0.4362 -2.4249 0.5268
H 0.9519 2.1437 3.0587
C 0.3987 -1.3521 0.3817

Structure: COS(=O)(=O)OCOC(C)=O

48
C15H26ClNO4S
C -0.7685 0.9957 0.4811
H 0.9535 -2.3552 2.5709
C -0.7118 -1.1331 -2.2464
H -0.9632 -1.9670 -1.5887
C 1.4056 -0.3107 -1.0646
C -1.8510 0.2433 -0.3544
O 1.1186 0.9877 -3.5709
C 0.8309 -1.0448 -2.2782
H -1.9551 1.5516 2.2338
H 3.4288 0.0836 1.3458
C -0.4620 -0.6945 2.3579
H -2.2924 3.0453 -0.3975
H -2.0118 -0.7632 0.0390
H 2.3233 -2.4222 -2.4378
C -2.6770 2.4193 0.4109
O 1.7768 2.2228 0.9467
Cl 3.2097 -0.3610 -1.2045
H 1.1872 0.7464 -1.1541
C -1.5294 0.1003 -1.8527
H -0.1929 1.6016 -0.2187
H -0.9099 2.8419 1.6534
N 1.3215 -2.4108 -2.2951
H -2.4838 0.0071 -2.3732
O 1.4764 -0.9745 -4.5876
H -3.4671 2.9724 0.9159
C 1.1736 -0.2130 -3.5181
C -3.1418 1.0725 -0.1326
C 2.9559 0.3646 2.2803
H 2.7707 -0.4921 2.9183
H -3.7348 1.1537 -1.0427
H 3.5647 1.0977 2.8061
H -0.9244 0.0177 3.0362
H 1.6213 -0.3598 -5.3182
O 0.9436 1.6884 3.2262
C 0.2385 0.0865 1.2328
S 1.4556 1.2491 1.9562
H 0.2203 -1.6912 0.0641
H -0.2873 -2.2645 3.8080
C -1.5401 2.0140 1.3373
C 0.9355 -0.8939 0.2695
H -1.0092 -1.4494 -3.2501
H -1.2693 -1.2527 1.8784
H 1.0489 -1.1364 3.8548
H 0.9066 -2.9150 -3.0676
C 0.3747 -1.6655 3.1845
H -3.7641 0.5835 0.6194
H 1.7689 -1.3887 0.7612
H -1.0647 1.0124 -2.2351

Structure: CC[C@@]1(S(C)(=O)=O)C[C@@H](Cl)[C@](N)(C(=O)O)CC[C@@H]2CCC[C@H]21

23
C10H9NO3
H 2.0313 -1.5848 -3.8538
H 2.6021 0.5505 -0.0261
H 1.6786 -3.1689 -3.1537
H 2.0620 -0.7298 -1.7641
O -0.8089 -1.8575 -2.3426
O -3.2391 1.7290 3.4152
N 1.0825 -0.8403 -1.5711
C -0.7222 -0.1748 -0.0388
H 1.9904 1.8242 1.9848
C -2.1217 1.4757 2.7299
C 0.6161 -0.1588 -0.4313
C 1.5716 0.5603 0.3060
C -0.0992 1.2837 1.8543
O -2.2726 0.6723 1.6410
H -0.5075 2.5203 3.7240
C 1.2322 1.2800 1.4405
H 0.5900 -2.4902 -4.3662
H -1.4667 -0.7194 -0.5926
H -3.9661 1.2712 2.9833
C 1.2320 -2.2475 -3.5264
C 0.3825 -1.6338 -2.4382
C -1.0159 0.5543 1.0956
C -0.8512 1.8843 2.9300

Structure: CC(=O)Nc1ccc2cc(O)oc2c1

40
C11H23BrN2O2S
H 1.1009 2.6455 -0.4896
C 0.3413 2.4435 0.2706
Br 1.2059 0.5832 -2.3381
H 1.9217 -2.3732 0.0851
C -1.3783 0.7727 1.0586
C -3.3855 0.4929 -0.5382
C -0.3744 -1.2537 -0.8772
H -1.7795 -2.0746 -2.2254
C -2.8591 1.0294 0.7930
C -1.6804 -1.1399 -1.6717
H -3.0799 1.1465 -1.3595
C -2.9907 -0.9452 -0.8902
H -0.1011 4.3525 0.8587
H 0.8572 2.2739 1.2168
H -3.7847 -1.3568 -1.5154
H -3.0407 2.1040 0.8377
C 2.4446 -1.4221 0.0094
H -1.0855 1.4773 -0.9557
N 4.6355 -2.8257 0.5761
C 0.4113 0.0295 -0.5897
H 1.1389 -0.3935 1.3646
H -4.4747 0.5584 -0.5074
H 2.1996 0.6562 0.4299
H -3.4337 0.5775 1.6056
H 2.8702 -1.3188 -0.9880
H 4.6758 -3.5558 1.2721
H -0.9630 3.8542 -0.4198
H -1.2402 -0.2843 1.2879
H 0.2959 -1.9192 -1.4203
H 5.5492 -2.5559 0.2421
H -2.9747 -1.5620 0.0143
S 3.8030 -1.5226 1.1389
H -1.0895 1.3197 1.9567
O 3.2814 -1.8655 2.4253
N -0.5885 3.5556 0.4723
H -1.5844 -0.3591 -2.4306
C -0.4595 1.1979 -0.1051
O 4.6201 -0.3647 0.9548
C 1.5702 -0.2307 0.3723
H -0.5747 -1.7468 0.0792

Structure: NC[C@@H]1CCCCCC[C@]1(Br)CCS(N)(=O)=O

26
C8H14F2OS
H -2.0146 0.6205 -1.3003
C -0.5362 -0.9221 -1.0330
C 3.3578 -0.4628 0.6791
S 1.6961 -0.2929 1.3382
H -2.7639 -1.7654 0.4365
H 3.9144 -1.0648 1.3923
C -0.1615 1.5340 0.5486
H -0.4138 2.3170 -0.1717
H -0.7870 -1.4194 -1.9688
H 3.3317 -0.9629 -0.2869
C -1.7271 -0.1078 -0.5347
C -1.3715 0.6297 0.7536
F -3.2582 -1.6289 -1.4838
H -1.1561 -0.1003 1.5405
H -0.3101 -1.7038 -0.3023
H 3.7978 0.5298 0.6013
H -2.2189 1.2223 1.0949
O 1.8164 0.5631 2.5456
H 1.8508 1.4878 -0.2111
H 0.4915 0.6690 -2.0475
C -2.9222 -0.9988 -0.3240
F -4.0046 -0.2629 0.0466
H 0.1133 2.0214 1.4828
C 0.6914 -0.0370 -1.2371
C 1.0472 0.7796 0.0038
H 1.5374 -0.6445 -1.5624

Structure: C[S@@](=O)[C@H]1CC[C@@H](C(F)F)CC1

47
C17H25NO2S2
C 0.7050 -0.1017 0.5481
H 1.8092 -2.0677 -1.0302
H -2.6452 3.7499 -1.2202
O -0.2515 1.7020 -1.8766
C 0.9285 -1.5918 -1.4692
C -0.1948 0.8329 1.3901
H 0.9975 3.8442 2.5387
S -1.2323 2.0724 -0.9003
H 0.6453 0.1306 4.6367
S -1.7635 0.0259 1.9070
H 1.3639 -0.6568 1.2186
H 2.5339 3.6897 1.7057
H 2.4814 1.2211 2.0439
C -0.4421 2.1945 0.7017
C 0.3538 -0.0715 3.6055
H -0.8898 -0.6594 -0.8182
H 1.0182 -0.8465 3.2229
H -0.8980 -1.0163 -3.3668
O -2.4443 1.3293 -0.7551
N -1.6410 3.6427 -1.1978
C 0.8503 3.0125 0.5588
C 1.5827 3.1887 1.8881
C -0.6959 -2.0796 -3.3193
C 0.2420 -2.5530 -2.3991
H 2.2374 2.0244 3.5871
C -1.1082 -4.3214 -4.1038
H 1.2151 -4.3028 -1.6360
H 1.2759 -0.7241 -2.0354
C -1.3653 -2.9545 -4.1654
H 0.0278 -5.8637 -3.1359
H -1.7009 -0.0601 4.3074
C 1.7926 1.8572 2.6045
C 0.4898 -3.9226 -2.3446
H -0.3641 -1.9497 0.2219
H -2.0872 -2.5713 -4.8732
C -0.0053 -1.1020 -0.3632
C -0.1788 -4.8037 -3.1903
H -1.2082 -1.6052 3.6069
H 1.3607 0.5130 -0.0710
H -1.1734 2.7407 1.3028
C 0.4399 1.1830 2.7557
H 1.5038 2.5226 -0.1622
H -1.1990 3.9717 -2.0442
H 0.5986 3.9887 0.1440
C -1.1038 -0.5262 3.5259
H -1.6276 -5.0027 -4.7626
H -0.2333 1.9167 3.2187

Structure: NS(=O)(=O)[C@@H]1CCC[C@@H]2CCS[C@]21CCCc1ccccc1